# Isomers, computed (gas phase, 298.15 K, ±0.4 kcal/mol)

## C18H33NO2S

isomer: relative enthalpy (kcal/mol)
COC[C@H](C)[C@H]1[C@@H](CC(=O)[C@H]2CCCNC2)SC[C@H]1C(C)C: 3.9
COC[C@H](C)[C@H]1[C@H](C(C)C)CS[C@H]1CC(=O)[C@H]1CCCNC1: 1.7
COC[C@H](C)[C@H]1[C@H](CC(=O)[C@H]2CCCNC2)SC[C@@H]1C(C)C: 0.1
COC[C@H](C)[C@H]1[C@H](CC(=O)[C@@H]2CCCNC2)SC[C@@H]1C(C)C: 0.0

## C6H9ClO2

O=C(CCCl)C[C@H]1CO1: 20.0
CC(=O)CO/C=C/CCl: 14.6
CO[C@H]1CC[C@H](Cl)C1=O: 5.7
CC(=O)/C=C/[C@H](O)CCl: 3.4
C=C[C@H](C)OC(=O)CCl: 0.0